Enthalpies of homolysis of CC(=O)C1CCCC1Cl (calculated, isolated molecules, 298.15 K, ±2 kJ/mol)

{"bond": "C-C", "radicals_formed": "acetyl radical (C[C]=O) + ClC1[CH]CCC1", "enthalpy_of_homolysis_kj_per_mol": 330}
{"bond": "C-Cl", "radicals_formed": "CC(=O)C1[CH]CCC1 + chlorine atom ([Cl])", "enthalpy_of_homolysis_kj_per_mol": 349}
{"bond": "C-C", "radicals_formed": "methyl radical ([CH3]) + O=[C]C1CCCC1Cl", "enthalpy_of_homolysis_kj_per_mol": 355}
{"bond": "C-H", "radicals_formed": "CC(=O)[C]1CCCC1Cl + hydrogen atom ([H])", "enthalpy_of_homolysis_kj_per_mol": 366}
{"bond": "C-H", "radicals_formed": "CC(=O)C1CCC[C]1Cl + hydrogen atom ([H])", "enthalpy_of_homolysis_kj_per_mol": 395}
{"bond": "C-H", "radicals_formed": "CC(=O)C1[CH]CCC1Cl + hydrogen atom ([H])", "enthalpy_of_homolysis_kj_per_mol": 403}
{"bond": "C-H", "radicals_formed": "CC(=O)C1CC[CH]C1Cl + hydrogen atom ([H])", "enthalpy_of_homolysis_kj_per_mol": 404}
{"bond": "C-H", "radicals_formed": "CC(=O)C1C[CH]CC1Cl + hydrogen atom ([H])", "enthalpy_of_homolysis_kj_per_mol": 407}
{"bond": "C-H", "radicals_formed": "[CH2]C(=O)C1CCCC1Cl + hydrogen atom ([H])", "enthalpy_of_homolysis_kj_per_mol": 408}